Heats of reaction, calculated (isolated molecules, 298.15 K, ±4 kJ/mol)

reaction: type | reaction enthalpy (kJ/mol) | Gibbs energy of reaction (kJ/mol)
COC(=O)CNC(=O)c1cccc(S)c1 + O → CO + O=C(O)CNC(=O)c1cccc(S)c1: hydrolysis of the C(=O)-O bond | 22 | 16
COC(=O)CNC(=O)c1cccc(S)c1 + ClCl → COC(=O)CNC(=O)c1ccc(Cl)c(S)c1 + Cl: chlorination of the aromatic ring | -121 | -118
COC(=O)CNC(=O)c1cccc(S)c1 + C → CCNC(=O)c1cccc(S)c1 + COC=O: exchange of groups with methane | 39 | 29
COC(=O)CNC(=O)c1cccc(S)c1 + ClCl → COC(=O)C(Cl)NC(=O)c1cccc(S)c1 + Cl: chlorination of a saturated carbon | -111 | -108
COC(=O)CNC(=O)c1cccc(S)c1 + ClCl → COC(=O)CNC(=O)c1cc(S)cc(Cl)c1 + Cl: chlorination of the aromatic ring | -120 | -117
COC(=O)CNC(=O)c1cccc(S)c1 + O[N+](=O)[O-] → COC(=O)CNC(=O)c1cc(S)ccc1[N+](=O)[O-] + O: nitration of the aromatic ring with nitric acid | -100 | -91
COC(=O)CNC(=O)c1cccc(S)c1 + O[N+](=O)[O-] → COC(=O)CNC(=O)c1cccc(S)c1[N+](=O)[O-] + O: nitration of the aromatic ring with nitric acid | -97 | -87
COC(=O)CNC(=O)c1cccc(S)c1 + ClCl → O=C(CNC(=O)c1cccc(S)c1)OCCl + Cl: chlorination of a saturated carbon | -113 | -110
NCC(=O)NC[SiH3] + O → NCC(=O)O + NC[SiH3]: hydrolysis of the C(=O)-N bond | 33 | 26
NCC(=O)NC[SiH3] + C → CC(=O)NC[SiH3] + CN: exchange of groups with methane | 27 | 16
NCC(=O)NC[SiH3] + ClCl → NC(Cl)C(=O)NC[SiH3] + Cl: chlorination of a saturated carbon | -124 | -121
NCC(=O)NC[SiH3] + ClCl → NCC(=O)NC([SiH3])Cl + Cl: chlorination of a saturated carbon | -131 | -125
NCC(=O)NC[SiH3] + C → CCN + O=CNC[SiH3]: exchange of groups with methane | 45 | 36